Vibrations (calculated, isolated molecules, harmonic)

CP(C)[N@@]1C[C@@H]1N, C4H11N2P:

Frequencies (harmonic, cm-1): 44, 118, 177, 185, 202, 242, 265, 295, 343, 410, 453, 671, 706, 727, 790, 826, 855, 883, 902, 917, 966, 968, 1081, 1085, 1134, 1171, 1285, 1292, 1310, 1324, 1456, 1458, 1465, 1469, 1481, 1518, 1667, 3029, 3031, 3104, 3123, 3124, 3125, 3126, 3141, 3199, 3508, 3594
Zero-point energy: 4.169 eV
Entropy at 298.15 K (vibrations below 60 cm^-1 counted as 60): 389.8 J/(mol K)
Rotational constants (GHz): 3.951, 1.429, 1.180

CP(C)[N@@]1C[C@H]1N, C4H11N2P:

Frequencies (harmonic, cm-1): 47, 138, 181, 187, 211, 233, 280, 304, 350, 441, 525, 618, 701, 728, 774, 826, 857, 875, 885, 908, 966, 974, 1050, 1103, 1140, 1166, 1274, 1309, 1311, 1324, 1452, 1458, 1466, 1468, 1481, 1517, 1667, 3029, 3030, 3092, 3123, 3124, 3125, 3127, 3171, 3200, 3512, 3600
Zero-point energy: 4.174 eV
Entropy at 298.15 K (vibrations below 60 cm^-1 counted as 60): 386.2 J/(mol K)
Rotational constants (GHz): 3.571, 1.641, 1.324

CP(C)[N@@]1C[C@@H]1S, C4H10NPS:

Frequencies (harmonic, cm-1): 44, 100, 158, 183, 193, 201, 252, 270, 327, 335, 401, 647, 692, 704, 730, 827, 852, 883, 905, 947, 968, 979, 1015, 1099, 1119, 1167, 1253, 1312, 1326, 1344, 1458, 1465, 1468, 1481, 1494, 2695, 3031, 3033, 3106, 3126, 3126, 3128, 3128, 3130, 3217
Zero-point energy: 3.677 eV
Entropy at 298.15 K (vibrations below 60 cm^-1 counted as 60): 402.4 J/(mol K)
Rotational constants (GHz): 3.516, 1.020, 0.879

CP(C)[N@@]1C[C@@H]1[Si](C)(C)C, C7H18NPSi:

Frequencies (harmonic, cm-1): 32, 57, 79, 93, 145, 158, 164, 170, 177, 184, 195, 207, 212, 218, 265, 278, 329, 349, 394, 600, 646, 674, 678, 700, 707, 708, 727, 767, 772, 826, 838, 862, 864, 876, 877, 902, 958, 965, 974, 1090, 1128, 1168, 1232, 1283, 1286, 1293, 1309, 1323, 1344, 1456, 1458, 1459, 1463, 1466, 1467, 1470, 1471, 1478, 1482, 1506, 3026, 3027, 3028, 3029, 3030, 3064, 3101, 3107, 3109, 3110, 3112, 3114, 3118, 3121, 3123, 3126, 3127, 3196
Zero-point energy: 6.442 eV
Entropy at 298.15 K (vibrations below 60 cm^-1 counted as 60): 517.3 J/(mol K)
Rotational constants (GHz): 1.709, 0.538, 0.494

CP(C)[N@@]1C[C@H]1c1cccs1, C8H12NPS:

Frequencies (harmonic, cm-1): 25, 52, 73, 129, 175, 186, 205, 226, 230, 279, 341, 417, 434, 510, 568, 603, 639, 680, 698, 710, 727, 764, 826, 833, 852, 871, 884, 904, 915, 933, 967, 996, 1063, 1084, 1100, 1124, 1157, 1214, 1252, 1300, 1307, 1322, 1352, 1416, 1457, 1466, 1468, 1477, 1482, 1509, 1574, 3028, 3030, 3097, 3121, 3123, 3126, 3128, 3148, 3201, 3204, 3224, 3254
Zero-point energy: 4.988 eV
Entropy at 298.15 K (vibrations below 60 cm^-1 counted as 60): 455.6 J/(mol K)
Rotational constants (GHz): 1.570, 0.572, 0.524

CS(=O)(=O)[C@@H]1C[N@@]1CCl, C4H8ClNO2S:

Frequencies (harmonic, cm-1): 58, 83, 111, 188, 204, 222, 277, 308, 362, 399, 480, 527, 528, 690, 722, 775, 822, 893, 950, 973, 987, 1022, 1086, 1105, 1142, 1176, 1183, 1250, 1284, 1321, 1348, 1385, 1395, 1460, 1466, 1489, 1496, 3061, 3108, 3140, 3167, 3175, 3177, 3179, 3248
Zero-point energy: 3.498 eV
Entropy at 298.15 K (vibrations below 60 cm^-1 counted as 60): 410.8 J/(mol K)
Rotational constants (GHz): 2.606, 0.629, 0.620